Conformers, calculated (gas phase, atoms numbered as in the SMILES, hydrogens last, ±0.1 kcal/mol)

N#Cc1nccc(C(=O)O[C@@H]2C[C@H](F)C[C@@H](B(O)O)C2)n1:

conformer: shape | relative energy (kcal/mol)
1: C6-C7-C8-O9 6°; C7-C8-O10-C11 -179°; C8-O10-C11-C12 -161°; C15-C16-B17-O18 -45°; C16-B17-O18-H31 -178°; O10 on C11 equatorial; F14 on C13 equatorial; B17 on C16 axial; hydrogen bond O19-H···O9 2.26 Å | 0.00
2: C6-C7-C8-O9 4°; C7-C8-O10-C11 -180°; C8-O10-C11-C12 -81°; C15-C16-B17-O18 -32°; C16-B17-O18-H31 -177°; O10 on C11 equatorial; F14 on C13 equatorial; B17 on C16 axial | 3.91
3: C6-C7-C8-O9 -1°; C7-C8-O10-C11 -178°; C8-O10-C11-C12 -155°; C15-C16-B17-O18 168°; C16-B17-O18-H31 179°; O10 on C11 equatorial; F14 on C13 equatorial; B17 on C16 axial | 4.41
4: C6-C7-C8-O9 144°; C7-C8-O10-C11 172°; C8-O10-C11-C12 -78°; C15-C16-B17-O18 -20°; C16-B17-O18-H31 -178°; O10 on C11 axial; F14 on C13 axial; B17 on C16 equatorial | 4.70
5: C6-C7-C8-O9 -171°; C7-C8-O10-C11 -179°; C8-O10-C11-C12 -82°; C15-C16-B17-O18 154°; C16-B17-O18-H31 178°; O10 on C11 equatorial; F14 on C13 equatorial; B17 on C16 axial | 5.33

N#Cc1nccc(C(=O)O[C@@H]2C[C@H](F)C[C@H](B(O)O)C2)n1:

1: C6-C7-C8-O9 178°; C7-C8-O10-C11 179°; C8-O10-C11-C12 -160°; C15-C16-B17-O18 -166°; C16-B17-O18-H31 1°; O10 on C11 equatorial; F14 on C13 equatorial; B17 on C16 equatorial | 0.00
2: C6-C7-C8-O9 -170°; C7-C8-O10-C11 -179°; C8-O10-C11-C12 -82°; C15-C16-B17-O18 74°; C16-B17-O18-H31 2°; O10 on C11 equatorial; F14 on C13 equatorial; B17 on C16 equatorial | 0.37
3: C6-C7-C8-O9 178°; C7-C8-O10-C11 179°; C8-O10-C11-C12 -83°; C15-C16-B17-O18 -147°; C16-B17-O18-H31 -178°; O10 on C11 equatorial; F14 on C13 equatorial; B17 on C16 equatorial | 2.29
4: C6-C7-C8-O9 178°; C7-C8-O10-C11 -180°; C8-O10-C11-C12 -160°; C15-C16-B17-O18 178°; C16-B17-O18-H31 -1°; O10 on C11 equatorial; F14 on C13 equatorial; B17 on C16 equatorial | 2.64
5: C6-C7-C8-O9 -179°; C7-C8-O10-C11 179°; C8-O10-C11-C12 -81°; C15-C16-B17-O18 127°; C16-B17-O18-H31 179°; O10 on C11 equatorial; F14 on C13 equatorial; B17 on C16 equatorial | 2.78

COc1ocnc1C(F)(F)F:

1: C1-O2-C3-O4 -180°; N6-C7-C8-F9 1° | 0.00
2: C1-O2-C3-O4 1°; N6-C7-C8-F9 0° | 0.51

C=CCCN=C=O:

1: C1-C2-C3-C4 112°; C2-C3-C4-N5 -65°; C3-C4-N5-C6 54° | 0.00
2: C1-C2-C3-C4 119°; C2-C3-C4-N5 62°; C3-C4-N5-C6 -175° | 1.14
3: C1-C2-C3-C4 115°; C2-C3-C4-N5 177°; C3-C4-N5-C6 178° | 1.25